Bond dissociation enthalpy by substituent (computed, gas phase, 298.15 K, ±2 kJ/mol):

| substituent | molecule | product | bond dissociation enthalpy (kJ/mol) |
| --- | --- | --- | --- |
| trifluoromethyl | CS(=O)(=O)C1CCC=C1C(F)(F)F | CS(=O)(=O)C1[CH]CC=C1C(F)(F)F + [H] | 408.0 |
| cyano | CS(=O)(=O)C1CCC=C1C#N | CS(=O)(=O)C1[CH]CC=C1C#N + [H] | 409.2 |
| H | CS(=O)(=O)C1C=CCC1 | CS(=O)(=O)C1[CH]CC=C1 + [H] | 402.4 |
| formyl | CS(=O)(=O)C1CCC=C1C=O | CS(=O)(=O)C1[CH]CC=C1C=O + [H] | 409.4 |
| 4-aminophenyl | CS(=O)(=O)C1CCC=C1c1ccc(N)cc1 | CS(=O)(=O)C1[CH]CC=C1c1ccc(N)cc1 + [H] | 406.7 |

| substituent | molecule | product | bond dissociation enthalpy (kJ/mol) |
| --- | --- | --- | --- |
| dimethylamino | COC(=O)c1ccc2cc(N(C)C)oc2c1 | COC(=O)c1c[c]c2cc(N(C)C)oc2c1 + [H] | 475.3 |
| carbamoyl | COC(=O)c1ccc2cc(C(N)=O)oc2c1 | COC(=O)c1c[c]c2cc(C(N)=O)oc2c1 + [H] | 477.1 |
| acetamido | COC(=O)c1ccc2cc(NC(C)=O)oc2c1 | COC(=O)c1c[c]c2cc(NC(C)=O)oc2c1 + [H] | 476.5 |
| methyl | COC(=O)c1ccc2cc(C)oc2c1 | COC(=O)c1c[c]c2cc(C)oc2c1 + [H] | 475.5 |
| amino | COC(=O)c1ccc2cc(N)oc2c1 | COC(=O)c1c[c]c2cc(N)oc2c1 + [H] | 475.5 |